Enthalpies of isomers, calculated (isolated molecules, 298.15 K)

**C4H9NO2 (±0.17 kcal/mol)**

isomer: ΔH relative to the lowest isomer listed (kcal/mol)
COC[N@@]1C[C@@H]1O: 0.0
COC[N@@]1C[C@H]1O: 1.2

**C15H15N3 (±0.8 kcal/mol)**

NCc1nc2ccc(Cc3ccccc3)cc2[nH]1: 0.0
C(=C\N1CC[C@@H]2C[C@@H]21)/c1ccc2nccnc2c1: 48.4

**C8H15NO2 (±0.2 kcal/mol)**

COC(=O)[C@@H]1CCC[C@H](C)N1: 0.0
COC(=O)[C@@H]1CCC[C@@H](C)N1: 0.1